# Bond lengths and angles (calculated, isolated molecules, atoms numbered as in the SMILES, hydrogens last)

## C[Si](C)(C)Cc1cnon1

bond	length (Å)
C1-Si2	1.861
Si2-C3	1.865
Si2-C4	1.867
Si2-C5	1.895
C5-C6	1.483
C6:C7	1.425
C7:N8	1.300
N8:O9	1.365
O9:N10	1.374
N10:C6	1.306
C1-H11	1.090
C1-H12	1.091
C1-H13	1.090
C3-H14	1.091
C3-H15	1.091
C3-H16	1.091
C4-H17	1.091
C4-H18	1.091
C4-H19	1.091
C5-H20	1.092
C5-H21	1.091
C7-H22	1.076

angle	value (degrees)
C1-Si2-C3	111.0
C1-Si2-C4	110.5
C1-Si2-C5	108.5
C3-Si2-C4	110.3
C3-Si2-C5	107.7
C4-Si2-C5	108.8
Si2-C5-C6	112.5
C5-C6-C7	129.2
C5-C6-N10	123.0
C7-C6-N10	107.7
C6-C7-N8	109.6
C7-N8-O9	105.6
N8-O9-N10	111.0
O9-N10-C6	106.2

## O=C[C@H]1CN(Br)CCO1

bond	length (Å)
O1=C2	1.204
C2-C3	1.512
C3-C4	1.522
C4-N5	1.463
N5-Br6	1.897
N5-C7	1.465
C7-C8	1.518
C8-O9	1.418
O9-C3	1.411
C2-H10	1.103
C3-H11	1.099
C4-H12	1.097
C4-H13	1.087
C7-H14	1.096
C7-H15	1.089
C8-H16	1.095
C8-H17	1.087

angle	value (degrees)
O1-C2-C3	123.0
C2-C3-C4	111.3
C2-C3-O9	107.0
C4-C3-O9	111.5
C3-C4-N5	106.8
C4-N5-Br6	108.5
C4-N5-C7	109.3
Br6-N5-C7	108.6
N5-C7-C8	107.4
C7-C8-O9	111.0
C8-O9-C3	110.4

## CC(C)(C)CSCc1ccc(F)cc1

bond	length (Å)
C1-C2	1.525
C2-C3	1.528
C2-C4	1.525
C2-C5	1.535
C5-S6	1.811
S6-C7	1.819
C7-C8	1.501
C8:C9	1.397
C9:C10	1.387
C10:C11	1.386
C11-F12	1.344
C11:C13	1.380
C13:C14	1.393
C14:C8	1.392
C1-H15	1.090
C1-H16	1.091
C1-H17	1.091
C3-H18	1.091
C3-H19	1.091
C3-H20	1.091
C4-H21	1.090
C4-H22	1.091
C4-H23	1.092
C5-H24	1.092
C5-H25	1.092
C7-H26	1.090
C7-H27	1.088
C9-H28	1.082
C10-H29	1.080
C13-H30	1.080
C14-H31	1.082

angle	value (degrees)
C1-C2-C3	109.5
C1-C2-C4	109.5
C1-C2-C5	110.1
C3-C2-C4	109.4
C3-C2-C5	107.1
C4-C2-C5	111.2
C2-C5-S6	117.0
C5-S6-C7	101.9
S6-C7-C8	113.9
C7-C8-C9	120.8
C7-C8-C14	120.5
C9-C8-C14	118.7
C8-C9-C10	121.0
C9-C10-C11	118.5